Computed effects of one substituent (isolated molecules, 298.15 K, ±3 kJ/mol)

**Hydrogenation of the C=N bond with [H][H]**

substituent: molecule | product | reaction enthalpy (kJ/mol)
- carboxy: CC(C)COC(=N)CC(=O)O | CC(C)COC(N)CC(=O)O | -61.8
- 4-(trifluoromethyl)phenyl: CC(C)COC(=N)Cc1ccc(C(F)(F)F)cc1 | CC(C)COC(N)Cc1ccc(C(F)(F)F)cc1 | -59.8
- 2-thienyl: CC(C)COC(=N)Cc1cccs1 | CC(C)COC(N)Cc1cccs1 | -56.9
- H: CC(=N)OCC(C)C | CC(C)COC(C)N | -54.0
- ethynyl: C#CCC(=N)OCC(C)C | C#CCC(N)OCC(C)C | -53.9
- methylsulfinyl: CC(C)COC(=N)CS(C)=O | CC(C)COC(N)CS(C)=O | -51.5

**Proton affinity**

substituent: molecule | product | proton affinity (kJ/mol)
- trifluoromethyl: O=Cc1ccncc1C(F)(F)F | O=Cc1cc[nH+]cc1C(F)(F)F | 874.5
- methylsulfonyl: CS(=O)(=O)c1cnccc1C=O | CS(=O)(=O)c1c[nH+]ccc1C=O | 881.5
- formyl: O=Cc1ccncc1C=O | O=Cc1cc[nH+]cc1C=O | 882.3
- bromo: O=Cc1ccncc1Br | O=Cc1cc[nH+]cc1Br | 888.5
- ethynyl: C#Cc1cnccc1C=O | C#Cc1c[nH+]ccc1C=O | 900.5
- hydroxy: O=Cc1ccncc1O | O=Cc1cc[nH+]cc1O | 907.0
- acetoxy: CC(=O)Oc1cnccc1C=O | CC(=O)Oc1c[nH+]ccc1C=O | 909.5
- vinyl: C=Cc1cnccc1C=O | C=Cc1c[nH+]ccc1C=O | 913.4
- methyl: Cc1cnccc1C=O | Cc1c[nH+]ccc1C=O | 915.7
- methoxy: COc1cnccc1C=O | COc1c[nH+]ccc1C=O | 919.5
- hydroxymethyl: O=Cc1ccncc1CO | O=Cc1cc[nH+]cc1CO | 920.2
- ethyl: CCc1cnccc1C=O | CCc1c[nH+]ccc1C=O | 920.5
- cyclopropyl: O=Cc1ccncc1C1CC1 | O=Cc1cc[nH+]cc1C1CC1 | 925.6
- phenyl: O=Cc1ccncc1-c1ccccc1 | O=Cc1cc[nH+]cc1-c1ccccc1 | 926.1
- isopropyl: CC(C)c1cnccc1C=O | CC(C)c1c[nH+]ccc1C=O | 927.5
- benzyl: O=Cc1ccncc1Cc1ccccc1 | O=Cc1cc[nH+]cc1Cc1ccccc1 | 929.4
- acetamido: CC(=O)Nc1cnccc1C=O | CC(=O)Nc1c[nH+]ccc1C=O | 930.6
- aminomethyl: NCc1cnccc1C=O | NCc1c[nH+]ccc1C=O | 932.4
- tert-butyl: CC(C)(C)c1cnccc1C=O | CC(C)(C)c1c[nH+]ccc1C=O | 934.3
- dimethylamino: CN(C)c1cnccc1C=O | CN(C)c1c[nH+]ccc1C=O | 942.1